Distorted molecules, computed positions (Å) and forces (kcal/mol/Å, ±0.2). Atoms in the order of the SMILES, hydrogens last

# N#CCCOC(=O)/C=C\S

Energy above the relaxed shape: 38.9 kcal/mol

17
positions, forces
N 3.192 -1.918 -0.266 150.7 16.8 -40.1
C 2.149 -2.082 0.066 -165.2 -7.3 22.2
C 0.688 -2.117 0.348 104.1 -59.8 134.9
C 0.381 -1.086 1.392 -44.5 18.9 39.1
O 0.597 0.265 0.940 -65.3 -18.3 -29.3
C -0.516 0.635 0.078 171.2 126.9 43.0
O -1.404 0.000 -0.214 -121.5 -108.3 -26.2
C -0.230 2.012 -0.418 113.5 -35.6 88.4
C -0.948 2.665 -1.239 -50.8 91.6 -76.9
S -2.457 2.303 -2.009 -2.9 -17.4 4.3
H 0.119 -2.065 -0.458 -55.8 2.1 -81.0
H 0.615 -3.127 0.936 -12.9 34.7 -32.0
H 0.878 -1.100 2.359 21.8 -14.6 -10.7
H -0.679 -1.284 1.771 20.4 16.1 -24.2
H 0.782 2.502 -0.062 -52.0 -28.2 -14.8
H -0.622 3.698 -1.558 -6.0 -28.9 10.1
H -2.534 1.044 -1.505 -4.6 11.2 -6.7

# CC[C@@H]1C(=O)NC(=O)[C@H]1NC(C)=O

Energy above the relaxed shape: 140.6 kcal/mol

25
positions, forces
C -1.677 -2.075 -0.033 54.5 -154.5 -59.1
C -1.981 -0.763 0.295 87.1 111.4 40.2
C -1.060 0.246 -0.465 0.5 69.9 -50.8
C -1.325 0.237 -1.950 -50.8 46.8 -123.5
O -2.391 0.205 -2.576 17.0 -19.6 47.5
N -0.195 0.596 -2.779 38.3 -29.6 258.0
C 0.992 0.697 -1.855 -266.9 -77.9 -35.3
O 2.029 0.928 -2.164 222.6 63.4 -50.3
C 0.451 0.158 -0.608 53.3 -71.5 130.5
N 1.214 0.824 0.495 -39.9 -12.2 -62.9
C 1.414 0.259 1.675 59.2 134.3 -0.1
C 2.382 1.057 2.497 -73.8 -353.2 196.3
O 0.787 -0.580 2.136 -83.9 -139.1 46.8
H -0.548 -2.427 0.286 -67.6 19.2 -16.5
H -2.408 -2.838 0.351 19.4 17.9 3.0
H -1.786 -2.269 -1.188 11.0 9.9 43.4
H -2.945 -0.486 0.094 -56.3 18.4 -5.3
H -1.613 -0.491 1.291 -24.5 -11.8 10.7
H -1.232 1.454 -0.219 -0.1 -72.8 -4.9
H -0.098 0.741 -3.666 -3.3 21.5 -149.8
H 0.823 -1.009 -0.456 -25.0 59.8 -23.5
H 1.892 1.449 0.177 26.4 22.7 -10.6
H 2.515 1.891 2.297 80.2 311.3 -94.0
H 3.162 0.235 2.757 -10.9 53.4 -11.0
H 1.811 1.218 3.679 33.5 -17.8 -79.0

# C=C/C=C(\C(=O)O)c1ccc(C)cc1

Energy above the relaxed shape: 3.7 kcal/mol

26
positions, forces
C -1.119 -3.516 -2.847 -12.6 69.7 52.4
C -0.078 -2.878 -2.296 -0.2 1.6 1.1
C -0.281 -1.733 -1.431 0.0 0.5 0.3
C 0.646 -0.980 -0.795 -0.8 -0.3 -0.1
C 2.096 -1.259 -0.970 0.6 0.3 0.4
O 2.610 -1.798 -1.920 0.0 -0.1 -0.1
O 2.826 -0.847 0.089 -0.6 0.0 -0.1
C 0.227 0.121 0.100 0.5 0.4 0.0
C -0.843 -0.044 0.978 0.2 -0.8 -0.5
C -1.280 1.008 1.775 -0.5 0.5 0.6
C -0.663 2.254 1.722 0.4 0.5 -0.1
C -1.118 3.390 2.594 0.0 -0.6 -0.6
C 0.413 2.416 0.846 0.2 0.1 0.0
C 0.857 1.369 0.054 -0.6 0.2 0.2
H -2.136 -3.191 -2.666 0.5 1.2 0.9
H -0.989 -4.304 -3.438 12.2 -72.6 -54.6
H 0.933 -3.200 -2.497 -0.3 -0.1 0.1
H -1.318 -1.457 -1.266 0.5 -0.3 -0.1
H 3.738 -1.084 -0.118 0.3 -0.1 -0.1
H -1.327 -1.009 1.051 0.0 0.1 0.1
H -2.110 0.853 2.453 0.1 0.0 0.0
H -1.239 4.304 2.014 -0.1 0.1 -0.1
H -2.067 3.161 3.073 -0.3 0.0 0.1
H -0.387 3.594 3.377 0.4 0.1 0.4
H 0.908 3.377 0.783 -0.2 -0.3 0.1
H 1.690 1.524 -0.617 0.2 0.0 -0.1

# CCCC(=O)CC

Energy above the relaxed shape: 176.0 kcal/mol

19
positions, forces
C -2.338 -0.406 0.912 -178.1 25.3 -61.2
C -1.151 -1.070 1.343 -74.5 6.0 217.2
C -0.181 -1.100 0.444 269.6 23.4 -107.7
C 0.577 0.252 -0.213 -299.3 108.7 455.5
O 0.317 1.314 0.705 29.4 -107.9 -108.0
C 1.376 0.392 -1.135 114.1 116.4 -274.6
C 2.135 1.809 -1.345 -58.4 -37.9 -20.4
H -3.144 -0.546 1.794 36.0 24.7 -47.4
H -3.009 -0.911 -0.053 48.4 9.1 56.2
H -2.367 0.661 0.388 19.1 -43.3 48.0
H -0.806 -0.381 2.360 -13.1 -42.8 -62.6
H -1.452 -2.129 1.894 23.4 55.3 -41.0
H -0.239 -1.648 -0.399 -33.5 -55.9 -66.4
H 0.869 -1.553 0.790 -46.0 13.9 2.0
H 0.564 0.190 -1.991 54.1 0.5 9.7
H 1.970 -0.361 -0.944 89.3 -101.0 -16.4
H 2.737 1.738 -2.228 -3.3 -5.4 -23.2
H 2.905 2.067 -0.631 -20.7 5.8 23.2
H 1.210 2.434 -1.546 43.4 5.0 17.2